Calculated heats of reaction (gas phase, 298.15 K, ±0.8 kcal/mol):

| reaction | reaction enthalpy (kcal/mol) |
| --- | --- |
| COC(=O)c1cc(C(C)C)n[nH]1 + ClCl (chlorine) -> COC(=O)c1cc(C(C)(C)Cl)n[nH]1 + Cl (hydrogen chloride) | -31.6 |
| COC(=O)c1cc(C(C)C)n[nH]1 + ClCl (chlorine) -> COC(=O)c1cc(C(C)CCl)n[nH]1 + Cl (hydrogen chloride) | -28.6 |
| COCc1cc(C(=O)OC)n[nH]1 + O (water) -> CO (methanol) + COCc1cc(C(=O)O)n[nH]1 | 3.7 |
| COCc1cc(C(=O)OC)n[nH]1 + ClCl (chlorine) -> COCc1cc(C(=O)OCCl)n[nH]1 + Cl (hydrogen chloride) | -28.3 |